# Enthalpies of isomers of C15H18O (computed, gas phase, 298.15 K, ±1.1 kJ/mol)

isomer: enthalpy above the lowest of these (kJ/mol)
CC(=O)C/C=C(\Cc1ccccc1)C1CC1: 0
CC(=O)C/C=C(/Cc1ccccc1)C1CC1: 1